Conformers of O[C@H](Cc1nnns1)[C@@H]1Cc2ocnc2C[C@H](OC(F)(F)F)C1, calculated (gas phase, atoms numbered as in the SMILES, hydrogens last, ±0.4 kJ/mol)

conformer: shape | ΔE (kJ/mol)
1: H24-O1-C2-C3 -61°; O1-C2-C3-C4 67°; C2-C3-C4-N5 -26°; O1-C2-C9-C10 -42°; C16-C17-O18-C19 136°; hydrogen bond O1-H···N5 2.06 Å | 0.00
2: H24-O1-C2-C3 -62°; O1-C2-C3-C4 68°; C2-C3-C4-N5 -27°; O1-C2-C9-C10 62°; C16-C17-O18-C19 128°; hydrogen bond O1-H···N5 2.09 Å | 0.41
3: H24-O1-C2-C3 -61°; O1-C2-C3-C4 67°; C2-C3-C4-N5 -26°; O1-C2-C9-C10 -167°; C16-C17-O18-C19 122°; hydrogen bond O1-H···N5 2.08 Å | 2.97
4: H24-O1-C2-C3 -60°; O1-C2-C3-C4 68°; C2-C3-C4-N5 -28°; O1-C2-C9-C10 -47°; C16-C17-O18-C19 104°; hydrogen bond O1-H···N5 2.06 Å | 10.91
5: H24-O1-C2-C3 -76°; O1-C2-C3-C4 -65°; C2-C3-C4-N5 -119°; O1-C2-C9-C10 -60°; C16-C17-O18-C19 73° | 13.25